# Electron affinities of radicals, computed (gas phase, 298.15 K, machine-learned potential, ±2 kJ/mol)

radical,anion,electron affinity (kJ/mol)
[CH2]C(=O)NCCCCC(C)C,[CH2-]C(=O)NCCCCC(C)C,156.6
CC(=O)[N]CCCCC(C)C,CC(=O)[N-]CCCCC(C)C,256.1